Geometry and vibrations of CC(=O)N[C@H]1C(=O)NC(=O)[C@@H]1C#N, C7H7N3O3, computed (gas phase, Å, at the energy minimum):

20
CC(=O)N[C@H]1C(=O)NC(=O)[C@@H]1C#N
C 0.505 3.016 -0.752
C 0.508 1.580 -0.311
O 1.346 1.107 0.437
N -0.526 0.806 -0.755
C -0.525 -0.593 -0.449
C 0.783 -1.287 -0.852
O 1.392 -1.122 -1.871
N 1.086 -2.190 0.148
C 0.288 -2.110 1.273
O 0.364 -2.805 2.245
C -0.679 -0.942 1.044
C -2.046 -1.256 1.433
N -3.151 -1.484 1.684
H 1.533 3.342 -0.870
H 0.041 3.619 0.027
H -0.041 3.165 -1.681
H -1.133 1.148 -1.476
H -1.320 -1.069 -1.022
H 1.878 -2.810 0.098
H -0.303 -0.116 1.648

Harmonic vibrations (cm^-1): 26, 38, 73, 103, 122, 128, 152, 223, 299, 320, 382, 392, 433, 448, 498, 522, 613, 624, 630, 655, 666, 706, 768, 867, 933, 956, 1015, 1037, 1064, 1082, 1165, 1198, 1234, 1254, 1286, 1329, 1350, 1382, 1404, 1411, 1476, 1496, 1546, 1746, 1823, 1865, 2302, 3060, 3090, 3099, 3138, 3169, 3620, 3670
Zero-point energy: 3.961 eV
Entropy at 298.15 K (vibrations below 60 cm^-1 counted as 60): 463.4 J/(mol K)
Rotational constants (GHz): 1.161, 0.662, 0.525